Calculated positions (Å), relaxed molecules. Atoms in the order of the SMILES, hydrogens last

**CN(C)[C@@H]1CC[C@@H]1c1ccc([N+](=O)[O-])cc1**

{"atoms": ["C", "N", "C", "C", "C", "C", "C", "C", "C", "C", "C", "N", "O", "O", "C", "C", "H", "H", "H", "H", "H", "H", "H", "H", "H", "H", "H", "H", "H", "H", "H", "H"],
 "positions": [[2.391, 1.251, -2.03], [1.623, 0.569, -1.004], [2.493, 0.158, 0.084], [0.954, -0.577, -1.572], [-0.121, -0.307, -2.64], [-1.008, -1.378, -1.969], [-0.097, -1.34, -0.705], [-0.692, -0.632, 0.474], [-1.112, 0.703, 0.42], [-1.694, 1.314, 1.52], [-1.858, 0.579, 2.684], [-2.475, 1.219, 3.849], [-2.629, 0.541, 4.855], [-2.801, 2.393, 3.747], [-1.456, -0.742, 2.78], [-0.872, -1.334, 1.667], [1.734, 1.566, -2.839], [3.18, 0.609, -2.454], [2.86, 2.136, -1.604], [1.909, -0.317, 0.869], [2.987, 1.032, 0.504], [3.267, -0.55, -0.254], [1.687, -1.312, -1.948], [0.158, -0.469, -3.679], [-0.536, 0.693, -2.535], [-2.051, -1.117, -1.803], [-0.957, -2.341, -2.472], [0.248, -2.32, -0.377], [-0.966, 1.278, -0.482], [-2.016, 2.343, 1.488], [-1.601, -1.283, 3.7], [-0.551, -2.367, 1.728]]}

Bonds of each atom but hydrogen, with their lengths:
C1: N2 1.452, H17 1.089, H18 1.102, H19 1.088
N2: C1 1.452, C3 1.452, C4 1.443
C3: N2 1.452, H20 1.088, H21 1.088, H22 1.102
C4: N2 1.443, C5 1.539, C7 1.562, H23 1.104
C5: C4 1.539, C6 1.544, H24 1.088, H25 1.088
C6: C5 1.544, C7 1.559, H26 1.088, H27 1.088
C7: C4 1.562, C6 1.559, C8 1.498, H28 1.089
C8: C7 1.498, C9 1.401, C16 1.396
C9: C8 1.401, C10 1.386, H29 1.080
C10: C9 1.386, C11 1.386, H30 1.079
C11: C10 1.386, N12 1.465, C15 1.384
N12: C11 1.465, O13 1.223, O14 1.223
O13: N12 1.223
O14: N12 1.223
C15: C11 1.384, C16 1.389, H31 1.077
C16: C8 1.396, C15 1.389, H32 1.083

Double bond: N12=O13
Aromatic bonds: C8:C9, C8:C16, C9:C10, C10:C11, C11:C15, C15:C16

Angles: C1–N2–C3 110°, C1–N2–C4 110°, C3–N2–C4 110°, N2–C4–C5 117°, N2–C4–C7 119°, C5–C4–C7 90°, C4–C5–C6 89°, C5–C6–C7 90°, C4–C7–C6 87°, C4–C7–C8 118°, C6–C7–C8 115°, C7–C8–C9 123°, C7–C8–C16 119°, C9–C8–C16 118°, C8–C9–C10 121°, C9–C10–C11 119°, C10–C11–N12 119°, C10–C11–C15 122°, N12–C11–C15 119°, C11–N12–O13 118°, C11–N12–O14 118°, O13–N12–O14 125°, C11–C15–C16 118°, C8–C16–C15 122°

**C=C[C@@H](S)O/C=C\CC#N**

{"atoms": ["C", "C", "C", "S", "O", "C", "C", "C", "C", "N", "H", "H", "H", "H", "H", "H", "H", "H", "H"],
 "positions": [[-1.167, 2.227, 0.982], [-2.004, 1.31, 0.503], [-1.616, -0.086, 0.145], [-1.891, -0.414, -1.628], [-0.275, -0.305, 0.531], [0.176, -1.578, 0.382], [1.462, -1.8, 0.128], [2.435, -0.668, -0.097], [2.006, 0.21, -1.192], [1.653, 0.893, -2.055], [-0.127, 2.001, 1.158], [-1.517, 3.225, 1.198], [-3.042, 1.547, 0.315], [-2.27, -0.806, 0.647], [-1.045, 0.537, -2.05], [-0.551, -2.371, 0.505], [1.817, -2.817, 0.072], [3.421, -1.055, -0.343], [2.539, -0.053, 0.797]]}

Bonds of each atom but hydrogen, with their lengths:
C1: C2 1.331, H11 1.079, H12 1.079
C2: C1 1.331, C3 1.492, H13 1.081
C3: C2 1.492, S4 1.824, O5 1.413, H14 1.095
S4: C3 1.824, H15 1.341
O5: C3 1.413, C6 1.359
C6: O5 1.359, C7 1.330, H16 1.083
C7: C6 1.330, C8 1.510, H17 1.079
C8: C7 1.510, C9 1.468, H18 1.087, H19 1.090
C9: C8 1.468, N10 1.156
N10: C9 1.156

Double bonds: C1=C2, C6=C7
Triple bond: C9#N10

Angles: C1–C2–C3 125°, C2–C3–S4 111°, C2–C3–O5 109°, S4–C3–O5 112°, C3–O5–C6 115°, O5–C6–C7 120°, C6–C7–C8 122°, C7–C8–C9 112°, C8–C9–N10 179°